Calculated geometry (gas phase, Å, at the energy minimum)

19
C4H12BNO
H -0.7204 -2.7862 -1.0872
H -1.6240 -1.0369 0.2527
H 1.8119 2.8913 2.1169
C 0.1612 -0.2285 -1.1609
C -0.3899 0.6070 1.3748
C 0.9424 2.2730 2.3216
H 0.4497 -1.0641 -3.1273
C -0.2071 -1.2030 -2.2683
H -0.2351 -0.0396 2.2553
H -0.1949 -3.2319 -2.5523
H 0.1044 0.8087 -1.5163
H -1.2969 1.1875 1.6147
H 0.0811 2.9173 2.5261
O 0.7152 1.4673 1.1904
H 1.2133 -0.3523 -0.8812
B -0.6866 -0.2976 0.1399
H 1.1355 1.6614 3.2088
H -1.2288 -0.9948 -2.6093
N -0.0309 -2.5784 -1.7985
SMILES: COCBCCN

18
C4H8BF3O2
C -3.3197 -0.3481 0.7141
H 3.6434 -0.6424 -0.1146
B 0.0295 1.1688 0.3191
H 2.9736 -1.8490 -1.2361
C -1.0557 0.0567 0.2837
O 1.6209 -0.5161 -0.5394
F -3.0753 -1.4166 1.4848
C 2.9415 -0.8053 -0.9380
H 1.7596 1.5149 -0.9555
H -0.7342 -0.7907 0.8968
H 2.1739 1.0723 0.6811
F -4.4235 0.2315 1.1523
H 3.2419 -0.1785 -1.7829
C 1.4770 0.8308 -0.1383
F -3.5564 -0.8190 -0.5179
O -2.3308 0.5468 0.7430
H -0.2196 2.2722 0.6845
H -1.1461 -0.3282 -0.7368
SMILES: COCBCOC(F)(F)F

22
C5H14BOP
H 1.3753 -0.9994 -2.3821
H -1.5944 -1.0063 0.1225
H 0.9835 -0.7712 1.6860
H -0.9599 -0.4446 -1.4358
H 2.4815 -2.2336 -1.7544
P 0.5501 -2.0662 -0.2922
C -1.8165 1.9781 1.9132
H 2.4393 -1.0039 0.6873
C 1.3904 -0.7044 0.6781
H -2.3394 1.5311 2.7541
O -0.7787 1.1028 1.5427
C -1.0584 -1.3080 -0.7763
C 1.4336 -1.9757 -1.9043
H -2.5204 2.1256 1.0878
H -1.4226 2.9549 2.2108
C -0.0435 1.5967 0.4398
H 0.3929 2.5818 0.6781
H 1.7372 0.9977 -0.9681
H -1.6463 -2.0672 -1.2911
B 1.1115 0.6451 -0.0120
H -0.7159 1.7879 -0.4129
H 1.0008 -2.7212 -2.5711
SMILES: COCBCP(C)C

24
C9H12BFO
O 0.2169 -0.8040 2.2220
H -0.5118 -1.0959 4.1389
H -1.5630 -1.6726 2.8284
C -0.8580 -0.3441 -3.1276
H 0.9264 2.2829 -2.0210
H 0.0911 2.4973 0.8850
C 1.6325 0.8128 0.1680
B 0.4763 1.3785 1.0478
H 0.3842 -1.5666 -0.2456
H -1.0620 -2.2403 -2.1671
H 2.3654 1.5509 -0.1486
H -0.0610 -2.5450 3.2123
C -0.6188 -1.2569 -2.1167
H -0.3140 1.0254 3.0431
H -0.5317 1.6109 -3.9235
F -1.6429 -0.7059 -4.1571
C -0.3179 0.9283 -3.1147
H 2.1267 -0.0547 0.5975
C 0.7772 0.3931 -1.0149
C -0.3121 0.5005 2.0732
C 0.4950 1.2911 -2.0474
C -0.5222 -1.5631 3.1492
C 0.1950 -0.8768 -1.0565
H -1.3715 0.4544 1.7755
SMILES: COCBCc1ccc(F)cc1

11
C2H6BFO
H -1.9108 1.8312 -0.1176
B -0.9121 1.6946 0.5130
H 0.5335 -2.0910 0.2095
H 0.1606 -0.0182 1.3543
C 0.0609 0.4769 0.3753
O -0.3967 -0.4296 -0.6042
C 0.4651 -1.5357 -0.7312
H 0.0553 -2.1826 -1.5011
H 1.0703 0.8438 0.1315
H 1.4715 -1.2193 -1.0223
F -0.5976 2.6299 1.3929
SMILES: COCBF

13
C2H8BNO
H 0.6219 -0.1470 -2.6591
C 0.0829 0.6521 1.9775
O -0.2729 -0.0235 0.7967
N -0.9076 -1.3299 -1.5360
H -0.0549 1.7323 1.8687
H -0.5598 0.2883 2.7748
H -1.2353 -1.8682 -2.3152
H 0.3885 1.4856 -0.4593
H 1.1280 0.4609 2.2408
C 0.5057 0.4021 -0.3111
H -1.3611 -1.5247 -0.6593
H 1.5745 0.2461 -0.1025
B 0.0901 -0.3741 -1.6160
SMILES: COCBN